Calculated heats of reaction (isolated molecules, 298.15 K, ±0.03 eV):

reaction	reaction enthalpy (eV)	Gibbs energy of reaction (eV)
COC(=O)CC(C)O + COC(C)=O -> COC(=O)CC(O)CC(=O)OC + C	-0.104	0.027
COC(=O)CC(O)C(Cl)C(=O)OC + Cl -> COC(=O)CC(O)CC(=O)OC + ClCl	1.094	1.056
CCC(=O)OC + COC(=O)CCO -> COC(=O)CC(O)CC(=O)OC + C	-0.289	-0.165
COC(=O)C=CCC(=O)OC + O -> COC(=O)CC(O)CC(=O)OC	-0.568	-0.061
COC(=O)CC(O)(Cl)CC(=O)OC + Cl -> COC(=O)CC(O)CC(=O)OC + ClCl	1.446	1.391
CO + COC(=O)CC(O)CC(=O)O -> COC(=O)CC(O)CC(=O)OC + O	-0.213	-0.157
COC(=O)CC(=O)CC(=O)OC + [H][H] -> COC(=O)CC(O)CC(=O)OC	-0.832	-0.444
COC(=O)CC(=O)CC(C)(C)C + [H][H] -> COC(=O)CC(O)CC(C)(C)C	-0.747	-0.359
COC(=O)CC(O)CC(C)(C)CCl + Cl -> COC(=O)CC(O)CC(C)(C)C + ClCl	1.230	1.196
CC(C)(C)CC(O)CC(=O)O + CO -> COC(=O)CC(O)CC(C)(C)C + O	-0.213	-0.159
COC(=O)C=CCC(C)(C)C + O -> COC(=O)CC(O)CC(C)(C)C	-0.411	0.104
COC(=O)CC=CC(C)(C)C + O -> COC(=O)CC(O)CC(C)(C)C	-0.508	0.011
CC(C)C + CCC(O)CC(=O)OC -> COC(=O)CC(O)CC(C)(C)C + C	-0.168	-0.073
COC(=O)C(Cl)C(O)CC(C)(C)C + Cl -> COC(=O)CC(O)CC(C)(C)C + ClCl	1.118	1.088
CC + COC(=O)CC(O)CC(C)C -> COC(=O)CC(O)CC(C)(C)C + C	-0.149	-0.082
NCCC(O)CC(=O)OCCl + Cl -> COC(=O)CC(O)CCN + ClCl	1.128	1.111
COC(=O)CC(O)(Cl)CCN + Cl -> COC(=O)CC(O)CCN + ClCl	1.540	1.485
COC(=O)CC=CCN + O -> COC(=O)CC(O)CCN	-0.627	-0.093
CO + NCCC(O)CC(=O)O -> COC(=O)CC(O)CCN + O	-0.164	-0.142
CCN + COC(=O)CC(C)O -> COC(=O)CC(O)CCN + C	-0.161	-0.052
CCCN + COC(=O)CCO -> COC(=O)CC(O)CCN + C	-0.352	-0.229
COC(=O)C=CCCN + O -> COC(=O)CC(O)CCN	-0.525	-0.001
COC(=O)CC(=O)CCN + [H][H] -> COC(=O)CC(O)CCN	-0.772	-0.362
COC(=O)CC(O)CCc1ccc([N+](=O)[O-])cc1 + O -> COC(=O)CC(O)CCc1ccccc1 + O[N+](=O)[O-]	1.362	1.289
COC(=O)CC(O)CCc1cccc(Cl)c1 + Cl -> COC(=O)CC(O)CCc1ccccc1 + ClCl	1.295	1.263
COC(=O)CC=CCc1ccccc1 + O -> COC(=O)CC(O)CCc1ccccc1	-0.567	-0.032
COC(=O)CC(O)CCc1cccc([N+](=O)[O-])c1 + O -> COC(=O)CC(O)CCc1ccccc1 + O[N+](=O)[O-]	1.362	1.286
COC(=O)C(Cl)C(O)CCc1ccccc1 + Cl -> COC(=O)CC(O)CCc1ccccc1 + ClCl	1.114	1.107
CCC(=O)OC + OCCCc1ccccc1 -> COC(=O)CC(O)CCc1ccccc1 + C	-0.367	-0.199
COC(=O)CC(=O)CCc1ccccc1 + [H][H] -> COC(=O)CC(O)CCc1ccccc1	-0.772	-0.341
COC(=O)CC(O)(Cl)CCc1ccccc1 + Cl -> COC(=O)CC(O)CCc1ccccc1 + ClCl	1.542	1.511